## Calculated vibrations (isolated molecules, harmonic)

### CC(=O)[C@]12CC[C@H]1[C@H](CC1CCCCC1)C[C@H]2C(F)F, C17H26F2O

Vibrational wavenumbers, cm⁻¹: 24, 32, 36, 51, 68, 83, 104, 117, 139, 148, 168, 201, 230, 233, 247, 285, 308, 323, 332, 354, 421, 426, 442, 450, 459, 484, 538, 558, 577, 595, 612, 717, 734, 765, 788, 798, 829, 840, 861, 871, 888, 896, 909, 923, 937, 956, 975, 985, 990, 1005, 1014, 1030, 1054, 1059, 1068, 1074, 1092, 1104, 1108, 1118, 1134, 1137, 1139, 1160, 1175, 1190, 1198, 1211, 1226, 1238, 1243, 1261, 1268, 1280, 1289, 1294, 1300, 1306, 1311, 1320, 1339, 1350, 1357, 1362, 1372, 1376, 1386, 1388, 1391, 1392, 1406, 1412, 1418, 1424, 1479, 1480, 1484, 1485, 1487, 1490, 1492, 1495, 1498, 1502, 1510, 1759, 2988, 2993, 3000, 3008, 3015, 3018, 3022, 3027, 3032, 3043, 3048, 3054, 3058, 3061, 3065, 3071, 3073, 3074, 3079, 3096, 3101, 3105, 3119, 3123, 3156, 3163
Zero-point energy: 254.8 kcal/mol
Entropy at 298.15 K (vibrations below 60 cm^-1 counted as 60): 601.9 J/(mol K)
Rotational constants (GHz): 0.581, 0.180, 0.161

### CC(=O)[C@]12CC[C@H]1[C@H](CC1CCCCC1)C[C@@H]2C(F)F, C17H26F2O

Vibrational wavenumbers, cm⁻¹: 26, 38, 44, 58, 74, 96, 118, 132, 141, 175, 198, 212, 233, 240, 256, 275, 284, 328, 335, 350, 400, 410, 444, 449, 460, 480, 536, 557, 569, 583, 620, 696, 722, 745, 791, 798, 815, 858, 862, 875, 896, 907, 924, 930, 937, 956, 975, 983, 988, 1012, 1024, 1029, 1055, 1060, 1066, 1073, 1089, 1099, 1114, 1123, 1129, 1130, 1143, 1156, 1169, 1183, 1198, 1207, 1217, 1232, 1237, 1266, 1268, 1278, 1286, 1294, 1297, 1297, 1311, 1317, 1335, 1345, 1351, 1372, 1377, 1381, 1386, 1388, 1391, 1395, 1404, 1414, 1416, 1421, 1469, 1481, 1482, 1486, 1489, 1491, 1492, 1496, 1501, 1505, 1510, 1751, 2984, 2998, 3003, 3009, 3012, 3014, 3016, 3021, 3041, 3042, 3044, 3056, 3057, 3062, 3066, 3069, 3069, 3072, 3074, 3079, 3112, 3112, 3115, 3134, 3135, 3165
Zero-point energy: 254.8 kcal/mol
Entropy at 298.15 K (vibrations below 60 cm^-1 counted as 60): 595.7 J/(mol K)
Rotational constants (GHz): 0.671, 0.166, 0.154

### CC(=O)[C@]12CC[C@H]1[C@@H](CC1CCCCC1)C[C@H]2C(F)F, C17H26F2O

Vibrational wavenumbers, cm⁻¹: 24, 34, 48, 56, 63, 81, 98, 124, 133, 143, 176, 203, 208, 236, 276, 296, 309, 328, 343, 366, 414, 420, 443, 456, 477, 522, 550, 578, 588, 605, 622, 673, 731, 741, 784, 797, 810, 838, 849, 853, 886, 887, 910, 935, 946, 948, 966, 983, 992, 998, 1001, 1028, 1044, 1055, 1058, 1059, 1082, 1104, 1111, 1121, 1132, 1134, 1136, 1166, 1179, 1182, 1188, 1212, 1228, 1243, 1246, 1270, 1277, 1281, 1295, 1298, 1301, 1303, 1307, 1331, 1352, 1359, 1362, 1369, 1377, 1384, 1387, 1390, 1392, 1395, 1406, 1410, 1416, 1435, 1476, 1482, 1486, 1489, 1490, 1491, 1500, 1500, 1503, 1513, 1514, 1746, 3011, 3012, 3015, 3018, 3022, 3026, 3030, 3032, 3039, 3049, 3057, 3062, 3066, 3070, 3072, 3073, 3074, 3076, 3082, 3087, 3112, 3114, 3121, 3125, 3157, 3158
Zero-point energy: 255.2 kcal/mol
Entropy at 298.15 K (vibrations below 60 cm^-1 counted as 60): 601.6 J/(mol K)
Rotational constants (GHz): 0.550, 0.181, 0.164

### CC(=O)[C@]12CC[C@H]1[C@H](S)CC[C@H]2P(C)C, C12H21OPS

Vibrational wavenumbers, cm⁻¹: 35, 61, 79, 86, 130, 147, 162, 180, 204, 207, 219, 223, 239, 247, 257, 276, 289, 313, 352, 380, 402, 445, 477, 489, 572, 607, 638, 688, 706, 726, 740, 781, 828, 829, 853, 870, 889, 908, 921, 945, 957, 963, 968, 974, 993, 1020, 1031, 1058, 1066, 1122, 1126, 1135, 1189, 1201, 1206, 1222, 1239, 1249, 1272, 1274, 1288, 1295, 1316, 1325, 1332, 1357, 1372, 1376, 1381, 1394, 1467, 1473, 1474, 1477, 1478, 1487, 1489, 1492, 1498, 1501, 1753, 2691, 3010, 3014, 3019, 3021, 3023, 3030, 3047, 3050, 3074, 3079, 3084, 3092, 3108, 3108, 3124, 3131, 3136, 3137, 3147, 3156
Zero-point energy: 192.9 kcal/mol
Entropy at 298.15 K (vibrations below 60 cm^-1 counted as 60): 547.3 J/(mol K)
Rotational constants (GHz): 0.724, 0.361, 0.292

### CC(=O)[C@]12CC[C@H]1C[C@H](Br)C[C@H]2C(C)(C)C, C14H23BrO

Vibrational wavenumbers, cm⁻¹: 19, 66, 83, 103, 130, 145, 176, 189, 214, 237, 240, 259, 272, 299, 316, 323, 340, 348, 384, 390, 404, 429, 445, 486, 519, 561, 580, 605, 663, 692, 707, 787, 824, 846, 909, 914, 930, 935, 946, 951, 957, 959, 973, 982, 1009, 1022, 1044, 1055, 1065, 1088, 1120, 1131, 1159, 1181, 1196, 1215, 1221, 1233, 1240, 1264, 1268, 1277, 1279, 1288, 1308, 1324, 1354, 1358, 1386, 1387, 1393, 1403, 1405, 1410, 1433, 1472, 1475, 1481, 1488, 1491, 1493, 1497, 1499, 1503, 1518, 1521, 1529, 1751, 3014, 3026, 3028, 3034, 3038, 3040, 3052, 3066, 3071, 3076, 3092, 3099, 3100, 3103, 3107, 3114, 3119, 3126, 3130, 3132, 3136, 3147, 3157
Zero-point energy: 217.0 kcal/mol
Entropy at 298.15 K (vibrations below 60 cm^-1 counted as 60): 539.5 J/(mol K)
Rotational constants (GHz): 0.534, 0.347, 0.295

### CC(=O)[C@]12CC[C@H]1C[C@@H](Br)C[C@@H]2C(C)(C)C, C14H23BrO

Vibrational wavenumbers, cm⁻¹: 56, 62, 81, 101, 116, 148, 154, 182, 206, 234, 246, 260, 263, 295, 308, 315, 336, 347, 363, 384, 398, 436, 475, 490, 515, 534, 561, 615, 626, 676, 728, 779, 814, 838, 880, 907, 928, 943, 947, 950, 958, 961, 991, 1001, 1018, 1032, 1044, 1062, 1065, 1089, 1118, 1129, 1144, 1174, 1202, 1218, 1224, 1238, 1245, 1263, 1270, 1276, 1286, 1295, 1314, 1335, 1356, 1383, 1388, 1394, 1399, 1404, 1407, 1409, 1434, 1464, 1470, 1479, 1481, 1487, 1488, 1494, 1497, 1513, 1517, 1518, 1526, 1738, 3015, 3022, 3029, 3031, 3035, 3039, 3044, 3053, 3071, 3081, 3086, 3096, 3102, 3108, 3113, 3118, 3118, 3128, 3130, 3133, 3140, 3153, 3163
Zero-point energy: 216.9 kcal/mol
Entropy at 298.15 K (vibrations below 60 cm^-1 counted as 60): 544.3 J/(mol K)
Rotational constants (GHz): 0.603, 0.328, 0.274